Computed heats of reaction (isolated molecules, 298.15 K, ±1.8 to 4 kJ/mol):

reaction	type	heat of reaction (kJ/mol)	Gibbs energy of reaction (kJ/mol)
C=CCN1CC1c1ccc(C)cc1 -> C#CCN1CC1c1ccc(C)cc1 + [H][H]	reverse of the hydrogenation of the C#C bond to C=C	175.7	137.2
C#CCN1CC1c1ccc(C)c(Cl)c1 + Cl -> C#CCN1CC1c1ccc(C)cc1 + ClCl	reverse of the chlorination of the aromatic ring	128.1	122.8
C#CCN1CC1c1ccc(C)cc1Cl + Cl -> C#CCN1CC1c1ccc(C)cc1 + ClCl	reverse of the chlorination of the aromatic ring	124.0	120.9
C#CCN1CC1c1ccc(CCl)cc1 + Cl -> C#CCN1CC1c1ccc(C)cc1 + ClCl	reverse of the chlorination of a saturated carbon	115.2	110.4
C#CCN1C(Cl)C1c1ccc(C)cc1 + Cl -> C#CCN1CC1c1ccc(C)cc1 + ClCl	reverse of the chlorination of a saturated carbon	122.9	120.2
C#CCN1CC1c1ccc(C)cc1[N+](=O)[O-] + O -> C#CCN1CC1c1ccc(C)cc1 + O[N+](=O)[O-]	reverse of the nitration of the aromatic ring with nitric acid	119.5	111.2
C#CCN1CC1c1ccc(C)c([N+](=O)[O-])c1 + O -> C#CCN1CC1c1ccc(C)cc1 + O[N+](=O)[O-]	reverse of the nitration of the aromatic ring with nitric acid	122.6	112.5
C#C + CCN1CC1c1ccc(C)cc1 -> C#CCN1CC1c1ccc(C)cc1 + C	reverse of the exchange of groups with methane	-19.5	-19.4
C#CCN1CC1c1ccc(OC)c([N+](=O)[O-])c1 + O -> C#CCN1CC1c1ccc(OC)cc1 + O[N+](=O)[O-]	reverse of the nitration of the aromatic ring with nitric acid	106.0	100.1
C#C + CCN1CC1c1ccc(OC)cc1 -> C#CCN1CC1c1ccc(OC)cc1 + C	reverse of the exchange of groups with methane	-19.7	-19.6
C#CCN1C(Cl)C1c1ccc(OC)cc1 + Cl -> C#CCN1CC1c1ccc(OC)cc1 + ClCl	reverse of the chlorination of a saturated carbon	123.6	120.8
C#CC + COc1ccc(C2CN2C)cc1 -> C#CCN1CC1c1ccc(OC)cc1 + C	reverse of the exchange of groups with methane	-8.7	-2.5
C#CCN1CC1(Cl)c1ccc(OC)cc1 + Cl -> C#CCN1CC1c1ccc(OC)cc1 + ClCl	reverse of the chlorination of a saturated carbon	115.9	112.9
C#CCN1CC1c1ccc(OC)cc1Cl + Cl -> C#CCN1CC1c1ccc(OC)cc1 + ClCl	reverse of the chlorination of the aromatic ring	123.5	120.5
C=CCN1CC1c1ccc(OC)cc1 -> C#CCN1CC1c1ccc(OC)cc1 + [H][H]	reverse of the hydrogenation of the C#C bond to C=C	175.5	136.9
C#CCN1CC1c1ccc(OC)c(Cl)c1 + Cl -> C#CCN1CC1c1ccc(OC)cc1 + ClCl	reverse of the chlorination of the aromatic ring	116.5	113.8
CCC(C)N1CC1 -> C1CC(N2CC2)C1 + [H][H]	reverse of the opening of the four-membered ring with hydrogen	149.5	118.4
ClC1(N2CC2)CCC1 + Cl -> C1CC(N2CC2)C1 + ClCl	reverse of the chlorination of a saturated carbon	149.0	144.6
ClC1CN1C1CCC1 + Cl -> C1CC(N2CC2)C1 + ClCl	reverse of the chlorination of a saturated carbon	123.9	122.6
CCCCN1CC1 -> C1CC(N2CC2)C1 + [H][H]	reverse of the opening of the four-membered ring with hydrogen	135.8	106.4
CC(C)N1CC1 -> C1CC1N1CC1 + [H][H]	reverse of the opening of the three-membered ring with hydrogen	168.7	134.7
ClC1CN1C1CC1 + Cl -> C1CC1N1CC1 + ClCl	reverse of the chlorination of a saturated carbon	124.3	123.0
CCCN1CC1 -> C1CC1N1CC1 + [H][H]	reverse of the opening of the three-membered ring with hydrogen	152.8	120.6
ClC1CC1N1CC1 + Cl -> C1CC1N1CC1 + ClCl	reverse of the chlorination of a saturated carbon	118.3	116.9
OCC(O)N1CC1 -> C1OC1N1CC1 + O	reverse of the opening of the epoxide with water	111.5	65.4
ClC1CN1C1CO1 + Cl -> C1OC1N1CC1 + ClCl	reverse of the chlorination of a saturated carbon	132.4	129.7
ClC1(N2CC2)CO1 + Cl -> C1OC1N1CC1 + ClCl	reverse of the chlorination of a saturated carbon	135.4	131.6
CC(C)(Br)C1CN1C=O -> C=C(C)C1CN1C=O + Br	reverse of the addition of hydrogen bromide to the C=C bond	78.3	31.0
CC(CCl)C1CN1C=O -> C=C(C)C1CN1C=O + Cl	reverse of the addition of hydrogen chloride to the C=C bond	57.5	11.9
C=CC1CN1C=O + CC -> C=C(C)C1CN1C=O + C	reverse of the exchange of groups with methane	-26.2	-23.6
C=C(C)C1(Cl)CN1C=O + Cl -> C=C(C)C1CN1C=O + ClCl	reverse of the chlorination of a saturated carbon	117.0	113.9
C=C(C)C1CN1C(=O)O + O -> C=C(C)C1CN1C=O + OO	reverse of the oxidation of the C(=O)-H group with hydrogen peroxide	350.3	344.5
CC(CO)C1CN1C=O -> C=C(C)C1CN1C=O + O	reverse of the addition of water to the C=C bond	32.3	-16.8
CC(C)(Cl)C1CN1C=O -> C=C(C)C1CN1C=O + Cl	reverse of the addition of hydrogen chloride to the C=C bond	70.9	23.9
CC(Br)(CBr)C1CN1C=O -> C=C(C)C1CN1C=O + BrBr	reverse of the addition of bromine to the C=C bond	117.8	68.2
C=C(C)C1CN1CCCl + Cl -> C=C(C)C1CN1CC + ClCl	reverse of the chlorination of a saturated carbon	117.6	116.2
CCN1CC1C(C)C -> C=C(C)C1CN1CC + [H][H]	reverse of the hydrogenation of the C=C bond	121.4	84.4
CCN1CC1C(C)(C)Cl -> C=C(C)C1CN1CC + Cl	reverse of the addition of hydrogen chloride to the C=C bond	74.4	26.7
CCN1CC1C(C)(C)Br -> C=C(C)C1CN1CC + Br	reverse of the addition of hydrogen bromide to the C=C bond	81.8	33.9
C=CC1CN1CC + CC -> C=C(C)C1CN1CC + C	reverse of the exchange of groups with methane	-24.5	-20.8
CCN1CC1C(C)CBr -> C=C(C)C1CN1CC + Br	reverse of the addition of hydrogen bromide to the C=C bond	70.2	23.6
CCN1CC1C1(C)CC=CCC1 -> C=C(C)C1CN1CC + C=CC=C	reverse of the Diels-Alder reaction with 1,3-butadiene	160.4	95.3
CCN1CC1C(C)(C)O -> C=C(C)C1CN1CC + O	reverse of the addition of water to the C=C bond	67.1	16.7
CS(=O)N1CC1C(C)(C)O -> C=C(C)C1CN1S(C)=O + O	reverse of the addition of water to the C=C bond	64.1	14.7
C=C(CCl)C1CN1S(C)=O + Cl -> C=C(C)C1CN1S(C)=O + ClCl	reverse of the chlorination of a saturated carbon	113.4	109.3
CS(=O)N1CC1C1(C)CC=CCC1 -> C=C(C)C1CN1S(C)=O + C=CC=C	reverse of the Diels-Alder reaction with 1,3-butadiene	161.5	97.1
CC(CCl)C1CN1S(C)=O -> C=C(C)C1CN1S(C)=O + Cl	reverse of the addition of hydrogen chloride to the C=C bond	58.6	11.6
CS(=O)N1CC1C(C)(C)Cl -> C=C(C)C1CN1S(C)=O + Cl	reverse of the addition of hydrogen chloride to the C=C bond	73.0	25.1
C=C(C)C1CN1S(=O)CCl + Cl -> C=C(C)C1CN1S(C)=O + ClCl	reverse of the chlorination of a saturated carbon	100.8	98.3
CS(=O)N1CC1C(C)(C)Br -> C=C(C)C1CN1S(C)=O + Br	reverse of the addition of hydrogen bromide to the C=C bond	80.0	31.7
CC(CBr)C1CN1S(C)=O -> C=C(C)C1CN1S(C)=O + Br	reverse of the addition of hydrogen bromide to the C=C bond	67.8	20.2